Computed bonds broken and formed (isolated molecules, 298.15 K, bond dissociation enthalpies in kJ/mol, machine-learned potential, ±2 kJ/mol)

NCc1cc([N+](=O)[O-])no1 + water, O → NCc1onc([N+](=O)[O-])c1O + hydrogen, [H][H]
Broken: C-H in NCc1cc([N+](=O)[O-])no1 517.3, O-H in water, O 496.4
Formed: C-O in NCc1onc([N+](=O)[O-])c1O 498.3, H-H in hydrogen, [H][H] 435.4
ΔH = 1013.7 - 933.7 = 80.0 kJ/mol